**Conformers (computed, isolated molecules, atoms numbered as in the SMILES, hydrogens last, ±0.1 kcal/mol)**

CS(=O)(=O)/C=C\C[SiH3]:

conformer: shape, relative energy (kcal/mol)
- 1: C1-S2-C5-C6 -110°; C5-C6-C7-Si8 91°, 0.00
- 2: C1-S2-C5-C6 92°; C5-C6-C7-Si8 97°, 0.02
- 3: C1-S2-C5-C6 88°; C5-C6-C7-Si8 99°, 0.05

CCN1CCC(CO)CC1:

- 1: C1-C2-N3-C4 170°; C5-C6-C7-O8 62°; C6-C7-O8-H23 -179°; C2 on N3 equatorial; C7 on C6 equatorial, 0.00
- 2: C1-C2-N3-C4 170°; C5-C6-C7-O8 60°; C6-C7-O8-H23 64°; C2 on N3 equatorial; C7 on C6 equatorial, 0.14
- 3: C1-C2-N3-C4 67°; C5-C6-C7-O8 -64°; C6-C7-O8-H23 66°; C2 on N3 equatorial; C7 on C6 equatorial, 0.56
- 4: C1-C2-N3-C4 -63°; C5-C6-C7-O8 62°; C6-C7-O8-H23 -179°; C2 on N3 equatorial; C7 on C6 equatorial, 1.10
- 5: C1-C2-N3-C4 -64°; C5-C6-C7-O8 -175°; C6-C7-O8-H23 -178°; C2 on N3 equatorial; C7 on C6 axial, 2.93

CC(=O)NC[C@H](Cl)OC(C)=O:

- 1: C1-C2-N4-C5 173°; C2-N4-C5-C6 -78°; N4-C5-C6-Cl7 -62°; C5-C6-O8-C9 -159°; C6-O8-C9-C10 -178°, 0.00
- 2: C1-C2-N4-C5 -175°; C2-N4-C5-C6 80°; N4-C5-C6-Cl7 -178°; C5-C6-O8-C9 -157°; C6-O8-C9-C10 -176°, 0.40
- 3: C1-C2-N4-C5 179°; C2-N4-C5-C6 70°; N4-C5-C6-Cl7 165°; C5-C6-O8-C9 50°; C6-O8-C9-C10 174°, 2.23
- 4: C1-C2-N4-C5 176°; C2-N4-C5-C6 -74°; N4-C5-C6-Cl7 -68°; C5-C6-O8-C9 58°; C6-O8-C9-C10 177°, 2.37
- 5: C1-C2-N4-C5 171°; C2-N4-C5-C6 -114°; N4-C5-C6-Cl7 60°; C5-C6-O8-C9 -98°; C6-O8-C9-C10 -176°, 2.86

CC(=O)Nc1ncccc1/C=N/[C@H]1CCNCCS1:

- 1: C1-C2-N4-C5 2°; C2-N4-C5-N6 -2°; C9-C10-C11-N12 177°; C11-N12-C13-C14 141°; hydrogen bond N4-H···N12 1.82 Å; hydrogen bond N16-H···O3 2.19 Å, 0.00
- 2: C1-C2-N4-C5 -1°; C2-N4-C5-N6 1°; C9-C10-C11-N12 179°; C11-N12-C13-C14 -121°; hydrogen bond N4-H···N12 1.88 Å, 1.74
- 3: C1-C2-N4-C5 -2°; C2-N4-C5-N6 2°; C9-C10-C11-N12 178°; C11-N12-C13-C14 -122°; hydrogen bond N4-H···N12 1.88 Å, 2.17
- 4: C1-C2-N4-C5 1°; C2-N4-C5-N6 -4°; C9-C10-C11-N12 -179°; C11-N12-C13-C14 129°; hydrogen bond N4-H···N12 1.89 Å, 2.97
- 5: C1-C2-N4-C5 -179°; C2-N4-C5-N6 -7°; C9-C10-C11-N12 -178°; C11-N12-C13-C14 172°; hydrogen bond N4-H···N12 1.86 Å, 3.51

CC(=O)Nc1ncccc1/C=N\[C@H]1CCNCCS1:

- 1: C1-C2-N4-C5 -15°; C2-N4-C5-N6 -10°; C9-C10-C11-N12 -116°; C11-N12-C13-C14 119°, 0.00
- 2: C1-C2-N4-C5 -169°; C2-N4-C5-N6 135°; C9-C10-C11-N12 109°; C11-N12-C13-C14 126°, 1.00
- 3: C1-C2-N4-C5 5°; C2-N4-C5-N6 14°; C9-C10-C11-N12 54°; C11-N12-C13-C14 131°, 1.24
- 4: C1-C2-N4-C5 173°; C2-N4-C5-N6 -131°; C9-C10-C11-N12 -76°; C11-N12-C13-C14 153°, 1.93

O=C(Nc1ccoc1)Nc1cc2ccccc2cn1:

- 1: O1-C2-N3-C4 0°; C2-N3-C4-C5 180°; O1-C2-N9-C10 -180°; C2-N9-C10-C11 180°; hydrogen bond N3-H···N19 1.90 Å, 0.00
- 2: O1-C2-N3-C4 0°; C2-N3-C4-C5 0°; O1-C2-N9-C10 -180°; C2-N9-C10-C11 180°; hydrogen bond N3-H···N19 1.89 Å, 1.44
- 3: O1-C2-N3-C4 -162°; C2-N3-C4-C5 76°; O1-C2-N9-C10 1°; C2-N9-C10-C11 1°, 3.18
- 4: O1-C2-N3-C4 164°; C2-N3-C4-C5 -80°; O1-C2-N9-C10 3°; C2-N9-C10-C11 -6°, 3.20
- 5: O1-C2-N3-C4 0°; C2-N3-C4-C5 0°; O1-C2-N9-C10 0°; C2-N9-C10-C11 0°, 4.16